Bonds broken and formed (calculated, gas phase, 298.15 K, bond dissociation enthalpies in kJ/mol, from a machine-learned potential, ±1.9 kJ/mol)

O=CCC(=O)C=O + C (methane) → CC(=O)C(=O)CC=O + [H][H] (hydrogen): ΔH 15.0 kJ/mol
  broken: C-H in O=CCC(=O)C=O 366.4, C-H in C (methane) 438.0
  formed: C-C in CC(=O)C(=O)CC=O 354.0, H-H in [H][H] (hydrogen) 435.4